Vibrations, calculated (isolated molecules, harmonic)

**CO/C(Cc1ccc(OC)cc1)=N/CC#N, C12H14N2O2**

Frequencies (harmonic, cm-1): 20, 38, 56, 63, 100, 113, 161, 179, 204, 209, 237, 262, 296, 302, 339, 347, 359, 409, 426, 455, 519, 538, 556, 642, 646, 711, 727, 779, 823, 834, 847, 867, 915, 932, 961, 980, 1005, 1031, 1056, 1081, 1107, 1129, 1183, 1185, 1199, 1200, 1214, 1226, 1230, 1269, 1283, 1306, 1339, 1354, 1367, 1381, 1456, 1478, 1480, 1485, 1489, 1491, 1507, 1508, 1518, 1556, 1629, 1666, 1716, 2289, 3023, 3046, 3060, 3067, 3092, 3108, 3117, 3141, 3160, 3171, 3173, 3178, 3206, 3221
Zero-point energy: 6.635 eV
Entropy at 298.15 K (vibrations below 60 cm^-1 counted as 60): 528.0 J/(mol K)
Rotational constants (GHz): 0.919, 0.300, 0.252

**C=C(N(C)C)[C@]12CNCN[C@H]1SCSC2, C10H19N3S2**

Frequencies (harmonic, cm-1): 57, 67, 105, 124, 145, 168, 196, 222, 237, 261, 266, 289, 295, 325, 336, 341, 372, 389, 414, 434, 477, 533, 582, 618, 675, 689, 706, 729, 739, 759, 780, 797, 807, 835, 862, 912, 915, 923, 972, 1002, 1019, 1044, 1069, 1073, 1096, 1119, 1126, 1140, 1170, 1189, 1198, 1205, 1223, 1231, 1232, 1282, 1290, 1305, 1329, 1340, 1369, 1380, 1392, 1438, 1440, 1444, 1458, 1473, 1482, 1485, 1490, 1495, 1503, 1505, 1508, 1524, 1683, 2966, 2970, 3020, 3030, 3039, 3040, 3045, 3074, 3074, 3104, 3108, 3117, 3124, 3128, 3137, 3156, 3253, 3526, 3528
Zero-point energy: 7.968 eV
Entropy at 298.15 K (vibrations below 60 cm^-1 counted as 60): 508.2 J/(mol K)
Rotational constants (GHz): 0.619, 0.478, 0.363

**C[C@H]([C@H]1CCC[C@H](O)C1)n1nnc(S(=O)(=O)CCO)n1, C11H20N4O4S**

Frequencies (harmonic, cm-1): 9, 23, 39, 46, 67, 98, 109, 127, 159, 175, 189, 210, 219, 242, 256, 272, 282, 307, 312, 332, 354, 378, 400, 424, 454, 470, 492, 507, 513, 529, 570, 601, 695, 698, 729, 740, 772, 795, 836, 860, 874, 904, 919, 944, 949, 1004, 1011, 1034, 1037, 1046, 1056, 1061, 1081, 1097, 1100, 1125, 1139, 1155, 1174, 1176, 1196, 1204, 1217, 1228, 1236, 1256, 1284, 1311, 1321, 1328, 1330, 1354, 1361, 1370, 1378, 1387, 1391, 1399, 1403, 1409, 1412, 1420, 1423, 1432, 1436, 1455, 1469, 1481, 1485, 1495, 1498, 1504, 1516, 1516, 3010, 3014, 3026, 3029, 3036, 3043, 3054, 3056, 3062, 3068, 3072, 3090, 3094, 3106, 3107, 3127, 3134, 3150, 3776, 3841
Zero-point energy: 9.049 eV
Entropy at 298.15 K (vibrations below 60 cm^-1 counted as 60): 603.9 J/(mol K)
Rotational constants (GHz): 0.679, 0.154, 0.146

**CN(C)CC(C)(C)N1C[C@H]2NCN[C@H](NN)C[C@H]2C(NO)(NO)C1, C14H34N8O2**

Frequencies (harmonic, cm-1): 32, 33, 47, 59, 67, 84, 92, 109, 114, 144, 158, 174, 188, 206, 219, 236, 250, 254, 262, 268, 277, 286, 308, 312, 319, 332, 336, 343, 352, 360, 365, 384, 406, 415, 430, 443, 450, 464, 476, 493, 523, 532, 563, 583, 617, 664, 706, 724, 757, 768, 795, 817, 828, 850, 868, 874, 891, 913, 920, 929, 936, 947, 953, 953, 982, 1002, 1010, 1026, 1031, 1039, 1053, 1063, 1069, 1074, 1090, 1098, 1117, 1122, 1133, 1142, 1152, 1162, 1166, 1174, 1187, 1199, 1224, 1232, 1240, 1258, 1274, 1289, 1294, 1300, 1308, 1312, 1317, 1333, 1343, 1351, 1359, 1360, 1371, 1373, 1383, 1390, 1392, 1395, 1401, 1405, 1409, 1412, 1426, 1442, 1468, 1480, 1487, 1488, 1490, 1494, 1495, 1500, 1502, 1505, 1511, 1512, 1514, 1518, 1518, 1521, 1525, 1528, 1533, 1663, 2925, 2940, 2944, 2974, 3010, 3011, 3021, 3029, 3034, 3037, 3040, 3065, 3072, 3074, 3078, 3086, 3090, 3105, 3109, 3120, 3122, 3126, 3129, 3131, 3153, 3436, 3466, 3478, 3520, 3531, 3553, 3579, 3828, 3831
Zero-point energy: 14.260 eV
Entropy at 298.15 K (vibrations below 60 cm^-1 counted as 60): 699.3 J/(mol K)
Rotational constants (GHz): 0.394, 0.140, 0.121

**CN(C)CC(C)(C)N1C[C@H]2NCN[C@H](NN)C[C@@H]2C(NO)(NO)C1, C14H34N8O2**

Frequencies (harmonic, cm-1): 31, 36, 40, 56, 82, 88, 92, 114, 125, 141, 158, 196, 202, 205, 230, 240, 251, 260, 264, 271, 274, 283, 295, 304, 306, 322, 329, 344, 349, 363, 372, 388, 402, 416, 419, 433, 444, 460, 475, 501, 506, 526, 550, 586, 590, 612, 636, 675, 731, 765, 788, 803, 820, 840, 865, 874, 886, 904, 908, 940, 944, 959, 973, 980, 996, 1006, 1018, 1028, 1039, 1041, 1059, 1076, 1083, 1097, 1100, 1120, 1129, 1133, 1150, 1156, 1161, 1171, 1173, 1179, 1190, 1191, 1205, 1211, 1227, 1247, 1264, 1282, 1291, 1296, 1309, 1319, 1326, 1336, 1353, 1359, 1367, 1371, 1374, 1381, 1387, 1393, 1398, 1400, 1402, 1410, 1414, 1421, 1426, 1444, 1467, 1474, 1481, 1482, 1484, 1491, 1494, 1496, 1496, 1501, 1502, 1512, 1514, 1517, 1518, 1520, 1522, 1536, 1540, 1670, 2912, 2954, 2974, 2977, 2981, 2998, 3010, 3033, 3035, 3045, 3052, 3053, 3058, 3067, 3077, 3097, 3106, 3107, 3110, 3113, 3115, 3124, 3126, 3139, 3141, 3425, 3476, 3490, 3508, 3513, 3542, 3562, 3819, 3836
Zero-point energy: 14.253 eV
Entropy at 298.15 K (vibrations below 60 cm^-1 counted as 60): 696.0 J/(mol K)
Rotational constants (GHz): 0.400, 0.150, 0.137

**CN(C)CC(C)(C)N1C[C@H]2NCN[C@@H](NN)C[C@H]2C(NO)(NO)C1, C14H34N8O2**

Frequencies (harmonic, cm-1): 19, 29, 34, 52, 60, 86, 93, 117, 129, 137, 144, 166, 185, 204, 212, 233, 241, 250, 257, 264, 274, 278, 284, 298, 316, 324, 330, 352, 355, 363, 377, 384, 406, 424, 431, 445, 448, 470, 487, 502, 512, 550, 568, 590, 608, 640, 669, 716, 720, 772, 778, 818, 829, 834, 877, 888, 891, 910, 917, 937, 944, 954, 958, 988, 992, 1007, 1020, 1028, 1044, 1051, 1057, 1069, 1073, 1085, 1098, 1102, 1113, 1122, 1133, 1148, 1159, 1176, 1184, 1192, 1201, 1209, 1216, 1227, 1249, 1259, 1270, 1292, 1305, 1306, 1308, 1312, 1322, 1338, 1346, 1357, 1362, 1364, 1367, 1380, 1382, 1387, 1392, 1402, 1409, 1414, 1421, 1426, 1442, 1445, 1467, 1468, 1482, 1484, 1494, 1494, 1496, 1497, 1500, 1502, 1504, 1506, 1511, 1514, 1515, 1519, 1523, 1537, 1539, 1675, 2926, 2935, 2940, 2944, 2995, 3005, 3011, 3035, 3036, 3040, 3044, 3051, 3070, 3073, 3076, 3099, 3099, 3115, 3120, 3121, 3123, 3126, 3129, 3140, 3153, 3401, 3430, 3447, 3474, 3513, 3579, 3588, 3635, 3832
Zero-point energy: 14.247 eV
Entropy at 298.15 K (vibrations below 60 cm^-1 counted as 60): 701.8 J/(mol K)
Rotational constants (GHz): 0.442, 0.128, 0.116